## Tautomers (computed, gas phase, 298.15 K, machine-learned potential, ±2 kJ/mol)

tautomer A	tautomer B	ΔH (A to B) (kJ/mol)	ΔG (A to B) (kJ/mol)
CCCOC(O)=NC	CCCOC(=O)NC	-79.8	-81.2
CCCOC(O)=NCBr	CCCOC(=O)NCBr	-75.0	-75.1
CCCOC(O)=NCC	CCCOC(=O)NCC	-81.2	-81.8
CCCOC(O)=NCC(C)(C)C	CCCOC(=O)NCC(C)(C)C	-80.3	-80.2
CCCOC(O)=NC=C(C)O	CCCOC(=O)NCC(C)=O	-95.7	-99.8
C=C(O)CNC(=O)OCCC	CCCOC(=O)NCC(C)=O	-43.5	-52.3
CCCOC(=O)NC=C(C)O	CCCOC(=O)NCC(C)=O	-29.9	-36.8
C=C(O)CN=C(O)OCCC	CCCOC(=O)NCC(C)=O	-127.0	-132.5
CCCOC(O)=NCC(F)(F)F	CCCOC(=O)NCC(F)(F)F	-74.9	-75.8
CCCOC(=O)NCC(=N)O	CCCOC(=O)NCC(N)=O	-49.2	-52.4
CCCOC(=O)NC=C(N)O	CCCOC(=O)NCC(N)=O	-86.3	-89.0
CCCOC(O)=NCC(N)=O	CCCOC(=O)NCC(N)=O	-72.9	-76.1
CCCOC(O)=NC=C(N)O	CCCOC(=O)NCC(N)=O	-156.1	-156.5
CCCOC(O)=NCC1CC1	CCCOC(=O)NCC1CC1	-83.6	-82.2
CCCOC(O)=NCCc1ccccc1	CCCOC(=O)NCCc1ccccc1	-81.1	-82.2
CCCOC(O)=NCN	CCCOC(=O)NCN	-72.7	-77.0
CCCOC(O)=NCN(C)C	CCCOC(=O)NCN(C)C	-64.0	-67.4
C=C(O)NCNC(=O)OCCC	CCCOC(=O)NCNC(C)=O	-114.3	-116.5
C=C(O)NCN=C(O)OCCC	CCCOC(=O)NCNC(C)=O	-190.7	-196.9
CCCOC(O)=NCN=C(C)O	CCCOC(=O)NCNC(C)=O	-134.1	-141.3
CCCOC(=O)NCN=C(C)O	CCCOC(=O)NCNC(C)=O	-67.9	-64.3